**Bond dissociation enthalpy by substituent (computed, isolated molecules, 298.15 K, ±2 kJ/mol)**

substituent: molecule; product; bond dissociation enthalpy (kJ/mol)
acetamido: CC(=O)NCOC(=O)C(N)S(C)(=O)=O; CC(=O)NCOC(=O)C([NH])S(C)(=O)=O + [H]; 423
hydroxymethyl: CS(=O)(=O)C(N)C(=O)OCCO; CS(=O)(=O)C([NH])C(=O)OCCO + [H]; 428
bromo: CS(=O)(=O)C(N)C(=O)OCBr; CS(=O)(=O)C([NH])C(=O)OCBr + [H]; 433
H: COC(=O)C(N)S(C)(=O)=O; COC(=O)C([NH])S(C)(=O)=O + [H]; 434
methyl: CCOC(=O)C(N)S(C)(=O)=O; CCOC(=O)C([NH])S(C)(=O)=O + [H]; 434
cyclopropyl: CS(=O)(=O)C(N)C(=O)OCC1CC1; CS(=O)(=O)C([NH])C(=O)OCC1CC1 + [H]; 434
isopropyl: CC(C)COC(=O)C(N)S(C)(=O)=O; CC(C)COC(=O)C([NH])S(C)(=O)=O + [H]; 435
acetyl: CC(=O)COC(=O)C(N)S(C)(=O)=O; CC(=O)COC(=O)C([NH])S(C)(=O)=O + [H]; 435
hydroxy: CS(=O)(=O)C(N)C(=O)OCO; CS(=O)(=O)C([NH])C(=O)OCO + [H]; 435
methoxy: COCOC(=O)C(N)S(C)(=O)=O; COCOC(=O)C([NH])S(C)(=O)=O + [H]; 435
ethynyl: C#CCOC(=O)C(N)S(C)(=O)=O; C#CCOC(=O)C([NH])S(C)(=O)=O + [H]; 435
dimethylamino: CN(C)COC(=O)C(N)S(C)(=O)=O; CN(C)COC(=O)C([NH])S(C)(=O)=O + [H]; 435
vinyl: C=CCOC(=O)C(N)S(C)(=O)=O; C=CCOC(=O)C([NH])S(C)(=O)=O + [H]; 436
acetoxy: CC(=O)OCOC(=O)C(N)S(C)(=O)=O; CC(=O)OCOC(=O)C([NH])S(C)(=O)=O + [H]; 436
formyl: CS(=O)(=O)C(N)C(=O)OCC=O; CS(=O)(=O)C([NH])C(=O)OCC=O + [H]; 438
ethyl: CCCOC(=O)C(N)S(C)(=O)=O; CCCOC(=O)C([NH])S(C)(=O)=O + [H]; 439
methylthio: CSCOC(=O)C(N)S(C)(=O)=O; CSCOC(=O)C([NH])S(C)(=O)=O + [H]; 439
fluoro: CS(=O)(=O)C(N)C(=O)OCF; CS(=O)(=O)C([NH])C(=O)OCF + [H]; 440
chloro: CS(=O)(=O)C(N)C(=O)OCCl; CS(=O)(=O)C([NH])C(=O)OCCl + [H]; 440
carbamoyl: CS(=O)(=O)C(N)C(=O)OCC(N)=O; CS(=O)(=O)C([NH])C(=O)OCC(N)=O + [H]; 443